Bond dissociation enthalpy by substituent (computed, isolated molecules, 298.15 K, machine-learned potential, ±0.5 kcal/mol)

{"substituent": "carbamoyl", "molecule": "CS(=O)(=O)CCCCC(N)=O", "product": "CS(=O)(=O)[CH]CCCC(N)=O + [H]", "bond_dissociation_enthalpy_kcal_per_mol": 97.9}
{"substituent": "acetamido", "molecule": "CC(=O)NCCCCS(C)(=O)=O", "product": "CC(=O)NCCC[CH]S(C)(=O)=O + [H]", "bond_dissociation_enthalpy_kcal_per_mol": 98.3}
{"substituent": "hydroxy", "molecule": "CS(=O)(=O)CCCCO", "product": "CS(=O)(=O)[CH]CCCO + [H]", "bond_dissociation_enthalpy_kcal_per_mol": 99.3}
{"substituent": "methoxy", "molecule": "COCCCCS(C)(=O)=O", "product": "COCCC[CH]S(C)(=O)=O + [H]", "bond_dissociation_enthalpy_kcal_per_mol": 99.5}
{"substituent": "cyclopropyl", "molecule": "CS(=O)(=O)CCCCC1CC1", "product": "CS(=O)(=O)[CH]CCCC1CC1 + [H]", "bond_dissociation_enthalpy_kcal_per_mol": 99.8}
{"substituent": "vinyl", "molecule": "C=CCCCCS(C)(=O)=O", "product": "C=CCCC[CH]S(C)(=O)=O + [H]", "bond_dissociation_enthalpy_kcal_per_mol": 99.8}
{"substituent": "trifluoromethyl", "molecule": "CS(=O)(=O)CCCCC(F)(F)F", "product": "CS(=O)(=O)[CH]CCCC(F)(F)F + [H]", "bond_dissociation_enthalpy_kcal_per_mol": 99.9}
{"substituent": "tert-butyl", "molecule": "CC(C)(C)CCCCS(C)(=O)=O", "product": "CC(C)(C)CCC[CH]S(C)(=O)=O + [H]", "bond_dissociation_enthalpy_kcal_per_mol": 99.9}
{"substituent": "ethynyl", "molecule": "C#CCCCCS(C)(=O)=O", "product": "C#CCCC[CH]S(C)(=O)=O + [H]", "bond_dissociation_enthalpy_kcal_per_mol": 99.9}
{"substituent": "methylsulfonyloxy", "molecule": "CS(=O)(=O)CCCCOS(C)(=O)=O", "product": "CS(=O)(=O)[CH]CCCOS(C)(=O)=O + [H]", "bond_dissociation_enthalpy_kcal_per_mol": 100.1}
{"substituent": "nitro", "molecule": "CS(=O)(=O)CCCC[N+](=O)[O-]", "product": "CS(=O)(=O)[CH]CCC[N+](=O)[O-] + [H]", "bond_dissociation_enthalpy_kcal_per_mol": 100.3}
{"substituent": "benzyl", "molecule": "CS(=O)(=O)CCCCCc1ccccc1", "product": "CS(=O)(=O)[CH]CCCCc1ccccc1 + [H]", "bond_dissociation_enthalpy_kcal_per_mol": 100.5}

{"substituent": "bromo", "molecule": "CCCOC(=O)OCBr", "product": "CCCO[C]=O + [O]CBr", "bond_dissociation_enthalpy_kcal_per_mol": 98.5}
{"substituent": "phenoxy", "molecule": "CCCOC(=O)OCOc1ccccc1", "product": "CCCO[C]=O + [O]COc1ccccc1", "bond_dissociation_enthalpy_kcal_per_mol": 99.1}
{"substituent": "acetyl", "molecule": "CCCOC(=O)OCC(C)=O", "product": "CCCO[C]=O + CC(=O)C[O]", "bond_dissociation_enthalpy_kcal_per_mol": 101.2}
{"substituent": "hydroxy", "molecule": "CCCOC(=O)OCO", "product": "CCCO[C]=O + [O]CO", "bond_dissociation_enthalpy_kcal_per_mol": 101.5}
{"substituent": "propynyl", "molecule": "CC#CCOC(=O)OCCC", "product": "CC#CC[O] + CCCO[C]=O", "bond_dissociation_enthalpy_kcal_per_mol": 101.8}
{"substituent": "ethyl", "molecule": "CCCOC(=O)OCCC", "product": "CCC[O] + CCCO[C]=O", "bond_dissociation_enthalpy_kcal_per_mol": 102.1}
{"substituent": "H", "molecule": "CCCOC(=O)OC", "product": "CCCO[C]=O + C[O]", "bond_dissociation_enthalpy_kcal_per_mol": 102.2}

{"substituent": "tert-butyl", "molecule": "CC(C)(C)CC(=O)CS", "product": "CC(C)(C)C[C]=O + [CH2]S", "bond_dissociation_enthalpy_kcal_per_mol": 76.1}
{"substituent": "bromo", "molecule": "O=C(CS)CBr", "product": "O=[C]CBr + [CH2]S", "bond_dissociation_enthalpy_kcal_per_mol": 76.6}
{"substituent": "H", "molecule": "CC(=O)CS", "product": "C[C]=O + [CH2]S", "bond_dissociation_enthalpy_kcal_per_mol": 76.6}
{"substituent": "chloro", "molecule": "O=C(CS)CCl", "product": "O=[C]CCl + [CH2]S", "bond_dissociation_enthalpy_kcal_per_mol": 76.9}
{"substituent": "methyl", "molecule": "CCC(=O)CS", "product": "CC[C]=O + [CH2]S", "bond_dissociation_enthalpy_kcal_per_mol": 76.9}
{"substituent": "azido", "molecule": "[N-]=[N+]=NCC(=O)CS", "product": "[N-]=[N+]=NC[C]=O + [CH2]S", "bond_dissociation_enthalpy_kcal_per_mol": 77.0}
{"substituent": "mercapto", "molecule": "O=C(CS)CS", "product": "O=[C]CS + [CH2]S", "bond_dissociation_enthalpy_kcal_per_mol": 77.7}
{"substituent": "fluoro", "molecule": "O=C(CF)CS", "product": "O=[C]CF + [CH2]S", "bond_dissociation_enthalpy_kcal_per_mol": 78.1}
{"substituent": "methylthio", "molecule": "CSCC(=O)CS", "product": "CSC[C]=O + [CH2]S", "bond_dissociation_enthalpy_kcal_per_mol": 78.2}
{"substituent": "hydroxy", "molecule": "O=C(CO)CS", "product": "O=[C]CO + [CH2]S", "bond_dissociation_enthalpy_kcal_per_mol": 78.7}
{"substituent": "acetamido", "molecule": "CC(=O)NCC(=O)CS", "product": "CC(=O)NC[C]=O + [CH2]S", "bond_dissociation_enthalpy_kcal_per_mol": 79.2}
{"substituent": "dimethoxyphosphoryl", "molecule": "COP(=O)(CC(=O)CS)OC", "product": "COP(=O)(C[C]=O)OC + [CH2]S", "bond_dissociation_enthalpy_kcal_per_mol": 80.4}